Reaction energies, calculated (gas phase, 298.15 K, ±0.9 kcal/mol):

{"reaction": "CCc1ccc2ccc(OC)nc2c1 + ClCl → CCc1ccc2cc(Cl)c(OC)nc2c1 + Cl", "heat_of_reaction_kcal_per_mol": -27.0}
{"reaction": "CCc1ccc2ccc(OC)nc2c1 + O[N+](=O)[O-] → CCc1ccc2c([N+](=O)[O-])cc(OC)nc2c1 + O", "heat_of_reaction_kcal_per_mol": -25.2}
{"reaction": "CCc1ccc2ccc(OC)nc2c1 + ClCl → COc1ccc2ccc(CCCl)cc2n1 + Cl", "heat_of_reaction_kcal_per_mol": -28.7}
{"reaction": "CCc1ccc2ccc(OC)nc2c1 + ClCl → COc1ccc2ccc(C(C)Cl)cc2n1 + Cl", "heat_of_reaction_kcal_per_mol": -30.2}
{"reaction": "CCc1ccc2ccc(S(C)(=O)=O)cc2n1 + O[N+](=O)[O-] → CCc1ccc2c([N+](=O)[O-])cc(S(C)(=O)=O)cc2n1 + O", "heat_of_reaction_kcal_per_mol": -25.2}
{"reaction": "CCc1ccc2ccc(S(C)(=O)=O)cc2n1 + ClCl → CCc1cc(Cl)c2ccc(S(C)(=O)=O)cc2n1 + Cl", "heat_of_reaction_kcal_per_mol": -29.1}
{"reaction": "CCc1ccc2ccc(S(C)(=O)=O)cc2n1 + C → CC + Cc1ccc2ccc(S(C)(=O)=O)cc2n1", "heat_of_reaction_kcal_per_mol": 2.5}
{"reaction": "CCc1ccc2ccc(S(C)(=O)=O)cc2n1 + ClCl → CS(=O)(=O)c1ccc2ccc(CCCl)nc2c1 + Cl", "heat_of_reaction_kcal_per_mol": -28.9}
{"reaction": "CCc1ccc2ccc([N+](=O)[O-])nc2c1 + O[N+](=O)[O-] → CCc1ccc2ccc([N+](=O)[O-])nc2c1[N+](=O)[O-] + O", "heat_of_reaction_kcal_per_mol": -23.1}
{"reaction": "CCc1ccc2ccc([N+](=O)[O-])nc2c1 + ClCl → CCc1ccc2c(Cl)cc([N+](=O)[O-])nc2c1 + Cl", "heat_of_reaction_kcal_per_mol": -28.4}
{"reaction": "CCc1ccc2ccc([N+](=O)[O-])nc2c1 + ClCl → CCc1cc(Cl)c2ccc([N+](=O)[O-])nc2c1 + Cl", "heat_of_reaction_kcal_per_mol": -28.7}
{"reaction": "CCc1ccc2ccc([N+](=O)[O-])nc2c1 + 3 [H][H] → CCc1ccc2ccc(N)nc2c1 + 2 O", "heat_of_reaction_kcal_per_mol": -117.8}
{"reaction": "CCc1ccc2ccccc2n1 + ClCl → CC(Cl)c1ccc2ccccc2n1 + Cl", "heat_of_reaction_kcal_per_mol": -30.2}
{"reaction": "CCc1ccc2ccccc2n1 + O[N+](=O)[O-] → CCc1nc2ccccc2cc1[N+](=O)[O-] + O", "heat_of_reaction_kcal_per_mol": -26.5}
{"reaction": "CCc1ccc2ccccc2n1 + O[N+](=O)[O-] → CCc1ccc2cc([N+](=O)[O-])ccc2n1 + O", "heat_of_reaction_kcal_per_mol": -30.5}
{"reaction": "CCc1ccc2ccccc2n1 + C → CC + Cc1ccc2ccccc2n1", "heat_of_reaction_kcal_per_mol": 2.5}
{"reaction": "CN(C)c1ccc2ccc(Br)cc2n1 + O[N+](=O)[O-] → CN(C)c1cc([N+](=O)[O-])c2ccc(Br)cc2n1 + O", "heat_of_reaction_kcal_per_mol": -25.7}
{"reaction": "CN(C)c1ccc2ccc(Br)cc2n1 + ClCl → CN(C)c1ccc2ccc(Br)c(Cl)c2n1 + Cl", "heat_of_reaction_kcal_per_mol": -26.4}
{"reaction": "CN(C)c1ccc2ccc(Br)cc2n1 + Cl → CN(C)c1ccc2ccc(Cl)cc2n1 + Br", "heat_of_reaction_kcal_per_mol": 1.1}
{"reaction": "CN(C)c1ccc2ccc(Br)cc2n1 + ClCl → CN(C)c1cc(Cl)c2ccc(Br)cc2n1 + Cl", "heat_of_reaction_kcal_per_mol": -29.5}
{"reaction": "CN(C)c1ccc2ccc(C#N)cc2n1 + O[N+](=O)[O-] → CN(C)c1ccc2cc([N+](=O)[O-])c(C#N)cc2n1 + O", "heat_of_reaction_kcal_per_mol": -25.0}
{"reaction": "CN(C)c1ccc2ccc(C#N)cc2n1 + O → CN(C)c1ccc2ccc(C(N)=O)cc2n1", "heat_of_reaction_kcal_per_mol": -17.5}
{"reaction": "CN(C)c1ccc2ccc(C#N)cc2n1 + ClCl → CN(C)c1ccc2cc(Cl)c(C#N)cc2n1 + Cl", "heat_of_reaction_kcal_per_mol": -27.1}
{"reaction": "CN(C)c1ccc2ccc(C#N)cc2n1 + ClCl → CN(CCl)c1ccc2ccc(C#N)cc2n1 + Cl", "heat_of_reaction_kcal_per_mol": -31.9}